# Computed electron affinities of radicals (isolated molecules, 298.15 K, ±0.02 eV)

{"radical": "NC[C](S)C(=O)O", "anion": "NC[C-](S)C(=O)O", "electron_affinity_ev": 1.943}
{"radical": "NCC([S])C(=O)O", "anion": "NCC([S-])C(=O)O", "electron_affinity_ev": 3.143}
{"radical": "NCC(S)C([O])=O", "anion": "NCC(S)C(=O)[O-]", "electron_affinity_ev": 3.853}
{"radical": "[CH2]C(=O)COCBr", "anion": "[CH2-]C(=O)COCBr", "electron_affinity_ev": 2.400}
{"radical": "CC(=O)[CH]OCBr", "anion": "CC(=O)[CH-]OCBr", "electron_affinity_ev": 2.056}
{"radical": "NCCC#C[CH]C(N)=O", "anion": "NCCC#C[CH-]C(N)=O", "electron_affinity_ev": 1.835}
{"radical": "[NH]C(=O)CC#CCCN", "anion": "[NH-]C(=O)CC#CCCN", "electron_affinity_ev": 2.905}
{"radical": "N#C[CH]C(=O)NCCl", "anion": "N#C[CH-]C(=O)NCCl", "electron_affinity_ev": 3.075}
{"radical": "N#CCC(=O)[N]CCl", "anion": "N#CCC(=O)[N-]CCl", "electron_affinity_ev": 3.874}
{"radical": "CC(C)(C)CC([NH])(N)O", "anion": "CC(C)(C)CC([NH-])(N)O", "electron_affinity_ev": 1.676}
{"radical": "CC(C)(C)CC(N)(N)[O]", "anion": "CC(C)(C)CC(N)(N)[O-]", "electron_affinity_ev": 2.407}